Geometry (computed, gas phase, Å, at the energy minimum)

14
C5H7BrO
H 2.28 -2.78 0.18
C 0.55 -1.70 0.52
H 0.07 -2.47 1.11
C 0.25 0.46 -0.34
Br -3.16 2.93 0.19
H 2.27 -1.10 -0.59
H -2.26 0.66 0.82
C 1.77 -1.85 0.00
C -0.75 1.57 -0.37
O -0.26 -0.62 0.42
C -1.93 1.51 0.25
H -0.47 2.45 -0.93
H 1.18 0.81 0.10
H 0.47 0.13 -1.36

Structure: C=COC/C=C/Br

14
C5H7BrO
Br -1.12 2.61 1.89
H -2.27 -0.66 0.29
H 1.23 -2.26 -1.62
C -1.63 0.16 0.58
H -3.17 1.17 1.65
C 2.26 -0.52 -1.00
C 1.19 -1.32 -1.10
O -0.05 -1.11 -0.59
H 2.25 0.43 -0.49
H 0.02 0.95 -0.53
H 0.48 0.14 0.97
C -2.15 1.14 1.32
C -0.21 0.11 0.12
H 3.18 -0.84 -1.47

Structure: C=COC/C=C\Br

21
C4H12O3SSi
H 2.03 1.07 -0.97
H -2.21 1.15 1.62
S -0.02 1.57 0.87
H 1.98 -1.40 0.36
Si -0.26 -2.39 -1.25
H -2.18 1.69 -0.10
O 0.53 2.35 -0.22
H -1.63 -0.50 -0.56
C -0.56 -0.60 -0.75
O 0.48 1.80 2.20
H -0.08 -0.69 1.38
H 2.27 0.15 1.15
H -0.50 -3.26 -0.09
H -0.31 0.04 -1.59
H -1.21 -2.73 -2.33
H -1.89 2.86 1.22
C -1.76 1.83 0.90
C 0.23 -0.16 0.48
O 2.22 0.13 -0.93
C 1.75 -0.33 0.32
H 1.12 -2.60 -1.72

Structure: CS(=O)(=O)[C@H](CO)C[SiH3]

22
C7H9F3O3
C 2.07 -1.14 -0.28
C -1.35 1.29 0.18
O -1.67 0.41 -1.98
F 2.19 -1.79 -1.44
O 0.50 0.33 -1.14
H 1.20 -0.11 2.02
O -0.56 -1.16 1.54
C 0.67 -0.59 -0.10
H -1.30 0.33 -2.87
H -0.78 1.46 2.25
H -0.04 -2.69 0.18
H -0.41 2.00 -1.65
H -2.08 0.51 0.36
C -0.31 1.27 1.29
F 2.99 -0.17 -0.25
H -1.30 -1.56 -0.40
C -0.39 -1.66 0.19
H -1.89 2.24 0.15
C -0.72 1.06 -1.19
C 0.37 -0.07 1.32
H 0.45 2.04 1.13
F 2.36 -2.01 0.69

Structure: O[C@H]1CC[C@H]2OC[C@@]2(C(F)(F)F)O1

22
C7H9F3O3
H -1.92 0.87 1.58
C 0.02 0.76 0.53
H -0.88 -2.22 -1.83
O 0.56 -0.10 -2.30
H 1.44 -0.68 1.40
H 1.24 -1.86 -0.64
C -0.67 -0.11 -1.63
H 0.71 0.79 -2.64
O -0.57 -0.71 1.95
C 1.09 1.83 0.56
C -0.86 0.69 1.78
H -1.49 0.15 -2.30
C 0.31 -1.77 -0.08
F 1.94 1.72 -0.46
F 1.81 1.76 1.69
C -0.84 -1.48 -1.03
O -0.73 0.91 -0.64
H 0.15 -2.71 0.46
F 0.55 3.05 0.51
H -0.52 1.28 2.63
H -1.79 -1.51 -0.49
C 0.46 -0.67 0.94

Structure: O[C@H]1CC[C@@H]2OC[C@]2(C(F)(F)F)O1

22
C7H9F3O3
O -0.17 1.50 2.51
F -0.09 -2.15 0.65
C -0.25 0.44 1.62
H 0.54 1.31 3.13
H 2.11 1.15 -1.58
O 1.02 0.41 0.89
C -0.25 0.46 -1.14
C 1.68 0.15 -1.62
H -0.13 1.54 -0.98
F 2.03 -2.11 0.27
H -1.78 -0.98 -0.65
H -2.36 0.35 1.40
C -1.53 0.69 0.78
F 0.65 -2.36 -1.36
C 0.86 -0.18 -0.36
C -1.61 0.09 -0.65
H -0.32 -0.50 2.15
H -2.42 0.58 -1.19
C 0.84 -1.71 -0.21
H -1.62 1.77 0.70
H 2.38 -0.59 -2.00
O 0.43 0.15 -2.38

Structure: O[C@H]1CC[C@@H]2OC[C@@]2(C(F)(F)F)O1